# Isomers (calculated, isolated molecules, 298.15 K)

## C9H19NS (±0.2 kcal/mol)

| isomer | ΔH relative to the lowest isomer listed (kcal/mol) |
| --- | --- |
| CS[C@H]1CC[C@H](CN)C[C@@H]1C | 0.0 |
| CS[C@H]1CC[C@@H](CN)C[C@H]1C | 0.7 |
| CS[C@H]1CC[C@H](CN)C[C@H]1C | 1.3 |
| CS[C@H]1CC[C@@H](CN)C[C@@H]1C | 1.4 |

## C10H19N3O2Si (±0.7 kcal/mol)

| isomer | ΔH relative to the lowest isomer listed (kcal/mol) |
| --- | --- |
| CC[C@H](OC)[Si](C)(C)c1nc[nH]c1/C=N\O | 0.0 |
| COC[Si@](C)(CCNc1ncno1)C1CC1 | 15.6 |

## C15H13F3 (±0.8 kcal/mol)

| isomer | ΔH relative to the lowest isomer listed (kcal/mol) |
| --- | --- |
| C=C[C@@H]1C=C[C@H](c2ccc(C(F)(F)F)cc2)C=C1 | 0.0 |
| CC#C[C@H]1C[C@H]1/C=C/c1ccc(C(F)(F)F)cc1 | 31.0 |